Enthalpies of isomers of C6H11ClN2O (computed, isolated molecules, 298.15 K, ±0.8 kJ/mol)

isomer: relative enthalpy (kJ/mol)
- CN(C)[C@@H]1NC(=O)[C@@H]1CCl: 8.5
- CN(C)[C@@H]1NC(=O)[C@H]1CCl: 0.0